**Computed reaction energies (gas phase, 298.15 K, ±0.03 eV)**

{"reaction": "CCC(O)C(=O)OCC(N)=O + O → CCC(O)C(=O)OCC(=O)O + N", "type": "hydrolysis of the C(=O)-N bond", "delta_h_ev": 0.090, "delta_g_ev": 0.111, "log10_k": -1.9}
{"reaction": "CCC(O)C(=O)OCC(N)=O + C → CC(=O)OCC(N)=O + CCCO", "type": "exchange of groups with methane", "delta_h_ev": 0.259, "delta_g_ev": 0.112, "log10_k": -1.9}
{"reaction": "CCC(O)C(=O)OCC(N)=O + C → CCC(C)O + NC(=O)COC=O", "type": "exchange of groups with methane", "delta_h_ev": 0.402, "delta_g_ev": 0.291, "log10_k": -4.9}
{"reaction": "CCC(O)C(=O)OCC(N)=O → CC=CC(=O)OCC(N)=O + O", "type": "loss of water", "delta_h_ev": 0.347, "delta_g_ev": -0.156, "log10_k": 2.6}